Bond strengths of CS(=O)(=O)c1cnccc1C(=O)O (calculated, gas phase, 298.15 K, from a machine-learned potential, ±2 kJ/mol)

bond: radicals formed | bond dissociation enthalpy (kJ/mol)
C-S: [CH3] + O=C(O)c1ccncc1[S](=O)=O | 304.8
C-S: C[S](=O)=O + O=C(O)c1[c]cncc1 | 329.2
C-C: CS(=O)(=O)c1[c]ccnc1 + O=[C]O | 426.8
C-O: CS(=O)(=O)c1cnccc1[C]=O + [OH] | 453.7
C-H: [CH2]S(=O)(=O)c1cnccc1C(=O)O + [H] | 436.3
C-H: CS(=O)(=O)c1[c]nccc1C(=O)O + [H] | 459.1
C-H: CS(=O)(=O)c1cn[c]cc1C(=O)O + [H] | 451.9
C-H: CS(=O)(=O)c1cnc[c]c1C(=O)O + [H] | 479.2
O-H: CS(=O)(=O)c1cnccc1C([O])=O + [H] | 467.1